**Computed conformers (isolated molecules, atoms numbered as in the SMILES, hydrogens last, ±0.4 kJ/mol)**

**C=C(C)/C=C/[C@H]1C[C@H]1C(F)(F)F**

conformer: shape | energy above the lowest (kJ/mol)
1: C1-C2-C4-C5 180°; C4-C5-C6-C7 148°; C7-C8-C9-F10 145° | 0.00
2: C1-C2-C4-C5 -180°; C4-C5-C6-C7 31°; C7-C8-C9-F10 -96° | 5.17
3: C1-C2-C4-C5 36°; C4-C5-C6-C7 148°; C7-C8-C9-F10 -96° | 13.15
4: C1-C2-C4-C5 37°; C4-C5-C6-C7 26°; C7-C8-C9-F10 -98° | 17.22
5: C1-C2-C4-C5 -39°; C4-C5-C6-C7 30°; C7-C8-C9-F10 24° | 18.17

**C=C(C)/C=C/[C@H]1C[C@@H]1C(F)(F)F**

1: C1-C2-C4-C5 -180°; C4-C5-C6-C7 23°; C7-C8-C9-F10 -154° | 0.00
2: C1-C2-C4-C5 -180°; C4-C5-C6-C7 -97°; C7-C8-C9-F10 -35° | 0.81
3: C1-C2-C4-C5 179°; C4-C5-C6-C7 -32°; C7-C8-C9-F10 85° | 3.01
4: C1-C2-C4-C5 -37°; C4-C5-C6-C7 25°; C7-C8-C9-F10 87° | 13.17
5: C1-C2-C4-C5 35°; C4-C5-C6-C7 -25°; C7-C8-C9-F10 -35° | 15.72